**Calculated isomers (gas phase, 298.15 K, machine-learned potential, ±0.9 kJ/mol)**

**C11H12N2O3**

| isomer | relative enthalpy (kJ/mol) |
| --- | --- |
| CC(=O)[C@H]1CC[C@H](C(=O)O)c2ncncc21 | 0.0 |
| CC(=O)[C@H]1CC[C@@H](C(=O)O)c2ncncc21 | 2.7 |

**C6H14N2O**

| isomer | relative enthalpy (kJ/mol) |
| --- | --- |
| CO[C@H]1CC[C@@H](CN)N1 | 0.0 |
| CO[C@H]1CC[C@H](CN)N1 | 3.6 |